Calculated geometry (gas phase, Å, at the energy minimum)

18
C6H9ClO2
H -0.67 1.42 -2.20
Cl -2.55 -1.60 0.64
C 2.13 -1.09 -0.37
H -2.01 1.15 -0.23
H 2.49 -0.60 -1.27
O 1.30 1.56 -1.85
C 1.14 -0.20 0.32
O 1.30 0.21 1.44
C -1.21 0.78 0.41
H -1.01 -0.57 2.09
C 0.21 1.12 -1.60
C -1.78 -0.18 1.43
H -0.51 -0.74 -0.94
C -0.11 0.16 -0.47
H 2.97 -1.30 0.30
H -2.55 0.30 2.02
H 1.65 -2.03 -0.66
H -0.79 1.62 0.95

Structure: CC(=O)[C@H](C=O)CCCl

21
C7H11NO2
C 1.97 0.91 0.24
H 0.31 -1.44 -0.74
H 1.37 0.72 -1.83
H -2.52 -3.22 -0.99
H 2.09 -0.16 0.42
H 0.57 1.22 1.87
C 1.54 1.59 1.53
C 0.97 1.13 -0.90
H -2.24 -3.17 0.74
C -1.45 1.31 -0.45
O -2.65 -0.63 -0.10
O -2.18 2.21 -0.34
C -0.38 0.53 -0.64
H 2.94 1.28 -0.07
H 0.85 2.20 -1.06
C -1.83 -2.89 -0.22
C -1.70 -1.40 -0.28
H 2.26 1.42 2.33
N -0.49 -0.87 -0.55
H -0.87 -3.40 -0.36
H 1.45 2.67 1.39

Structure: CCCC(=C=O)NC(C)=O

23
C10H9ClO3
C -1.35 -1.41 0.97
C 3.11 1.46 0.12
O -3.28 -0.33 0.26
H -3.71 0.55 -1.57
O 2.80 -1.90 0.81
C -3.90 0.69 -0.51
H -1.99 -2.05 1.56
C -1.93 -0.40 0.20
Cl 3.42 1.50 1.87
C 0.02 -1.57 0.98
H -3.56 1.68 -0.20
H -4.97 0.59 -0.32
H 0.49 -2.34 1.58
C 2.31 -0.95 0.26
H 2.98 0.13 -1.51
H 4.23 -0.28 -0.31
H -1.56 1.22 -1.18
C 0.25 0.27 -0.56
C 0.84 -0.73 0.21
C -1.13 0.44 -0.57
O 2.85 2.45 -0.48
H 0.85 0.93 -1.16
C 3.21 0.07 -0.45

Structure: COc1ccc(C(=O)CC(=O)Cl)cc1

27
C9H17N
C 1.96 2.27 -1.00
C 0.97 -1.11 1.72
H 1.18 -0.96 2.78
C -0.49 -1.51 1.53
H -2.90 0.28 -1.80
H -1.45 0.96 0.64
H 0.76 1.01 1.35
H -1.10 1.66 -0.93
H 2.37 0.39 1.05
H -0.69 -2.45 2.05
C 0.98 -0.02 -0.54
H -1.88 -1.91 -0.08
C 1.31 0.15 0.94
H -3.47 1.13 -0.54
H 2.23 2.44 0.03
H 1.55 -0.88 -0.90
H 1.13 1.04 -2.46
C -1.46 0.75 -0.43
C 1.37 1.15 -1.40
C -0.50 -0.40 -0.75
H 2.21 3.05 -1.71
H -1.14 -0.76 1.98
C -0.83 -1.66 0.05
H -0.64 -0.62 -1.81
N -2.83 0.39 -0.79
H -0.25 -2.49 -0.36
H 1.61 -1.92 1.38

Structure: C=C[C@H]1CCCC[C@H]1CN

27
C9H17N
C 0.20 0.67 -0.57
H 1.44 -1.81 -0.60
H 0.76 0.45 -1.49
C -2.46 -1.75 -0.66
H -2.88 -1.57 0.32
H 1.34 -0.74 2.26
C -0.29 -0.68 -0.01
H -0.82 -1.57 -1.95
C 0.91 -1.58 0.33
H -2.44 2.63 -0.02
H 2.70 -1.55 1.52
C -0.95 1.59 -0.96
C 1.86 -0.90 1.31
H -2.46 1.04 0.29
H -1.47 1.17 -1.83
H -0.83 -0.47 0.92
H 2.94 0.27 -0.13
N -1.85 1.83 0.17
H -3.08 -2.26 -1.38
H 0.54 -2.52 0.74
C 1.16 1.34 0.41
C -1.22 -1.37 -0.96
C 2.34 0.44 0.77
H 0.60 1.60 1.32
H -0.53 2.55 -1.27
H 1.51 2.28 -0.02
H 2.98 0.93 1.49

Structure: C=C[C@H]1CCCC[C@@H]1CN

54
C19H33NO
H -0.69 3.23 -0.83
C -2.69 0.62 0.86
C 4.63 -0.72 0.03
H -4.12 0.37 2.46
C 3.39 -1.52 -0.33
H -2.02 3.55 -1.93
C 2.49 0.37 0.75
H 4.46 1.36 0.70
C 1.15 -1.27 -1.01
C -1.55 1.47 -1.69
H -1.80 -1.13 0.04
H 5.05 -0.29 -0.88
H -2.54 1.05 -1.89
H 3.61 -3.25 -1.42
H -3.63 -1.13 1.68
H -1.27 -2.06 2.09
H 1.41 -3.24 -1.94
H -2.59 4.07 0.41
H 0.73 -1.82 -0.16
C -1.69 2.89 -1.13
C -0.70 0.53 -0.83
H 5.40 -1.30 0.53
H 2.08 1.37 0.69
C -1.00 -1.07 2.46
H -1.88 0.54 3.55
C 2.34 -0.45 -0.53
C -1.46 -0.12 0.34
H -1.06 1.55 -2.67
C -2.39 2.09 1.21
C 4.04 0.39 0.96
H 0.08 1.15 -0.36
H 3.09 -2.11 0.55
H -2.58 -1.04 3.91
H -1.36 2.18 1.56
O -0.50 -0.28 1.39
C 0.03 -0.50 -1.72
C -0.94 -1.46 -2.41
C -2.20 -0.40 3.11
H -0.17 -1.18 3.16
H 1.81 -1.88 -2.99
H 2.68 0.17 -1.37
N 3.30 -2.30 -1.56
H -1.39 -2.16 -1.70
C 1.87 -2.25 -1.96
H -3.44 0.61 0.06
H -3.03 2.38 2.05
H -3.67 2.89 -0.30
H -1.75 -0.91 -2.90
H 1.99 -0.14 1.57
H -0.44 -2.04 -3.17
H 0.52 0.08 -2.51
C -3.26 -0.16 2.04
H 4.29 0.21 2.00
C -2.64 3.04 0.05

Structure: C[C@H]([C@H]1CN[C@H]2CCC[C@H]12)[C@H]1CCCC[C@@H]2CCCO[C@@H]21